Isomers (calculated, isolated molecules, 298.15 K):

C14H20F6O (±0.3 kcal/mol):

| isomer | enthalpy above the lowest of these (kcal/mol) |
| --- | --- |
| FC(F)(F)O[C@H]1CC[C@@H]2CCCC[C@H]2C[C@H](C(F)(F)F)C1 | 0.0 |
| FC(F)(F)O[C@H]1CC[C@H]2CCCC[C@@H]2C[C@H](C(F)(F)F)C1 | 0.4 |
| FC(F)(F)O[C@H]1CC[C@H]2CCCC[C@@H]2C[C@@H](C(F)(F)F)C1 | 0.8 |
| FC(F)(F)O[C@H]1CC[C@H]2CCCC[C@H]2C[C@@H](C(F)(F)F)C1 | 2.8 |

C11H15N3S (±0.7 kcal/mol):

| isomer | enthalpy above the lowest of these (kcal/mol) |
| --- | --- |
| Nc1ccc(NC(=S)NC2CCC2)cc1 | 0.0 |
| c1cncc(C[C@]23CNC[C@H]2SCN3)c1 | 1.5 |
| c1cnnc(C[C@]23CCN[C@H]2CCS3)c1 | 15.0 |
| C=C[C@H]1CCCC[C@@H]1/N=N/c1cnsc1 | 35.0 |

C10H9FS (±0.5 kcal/mol):

| isomer | enthalpy above the lowest of these (kcal/mol) |
| --- | --- |
| C=C(S)/C=C/c1ccc(F)cc1 | 0.0 |
| C=C(/C=C/S)c1ccc(F)cc1 | 2.0 |
| F[C@@H]1C=C[C@@H](c2cccs2)C=C1 | 4.5 |
| Fc1ccc([C@H]2C=C(S)C2)cc1 | 11.4 |
| CSCC#Cc1ccc(F)cc1 | 18.2 |
| CS[C@H]1C=C1c1ccc(F)cc1 | 33.8 |

C4H11NO4S (±0.5 kcal/mol):

| isomer | enthalpy above the lowest of these (kcal/mol) |
| --- | --- |
| CS(=O)(=O)CC(O)(O)CN | 0.0 |
| CO[C@](N)(O)CS(C)(=O)=O | 8.5 |